# Computed conformers (isolated molecules, atoms numbered as in the SMILES, hydrogens last, machine-learned potential, ±0.1 kcal/mol)

## CO[C@]1(S(C)(=O)=O)CCC[C@]2(F)CCO[C@H](CO)C[C@H]21

conformer,shape,energy above the lowest (kcal/mol)
1,C1-O2-C3-S4 -81°; O2-C3-S4-C5 -42°; O15-C16-C17-O18 -56°; C16-C17-O18-H40 52°,0.00
2,C1-O2-C3-S4 -81°; O2-C3-S4-C5 -42°; O15-C16-C17-O18 180°; C16-C17-O18-H40 71°,0.75
3,C1-O2-C3-S4 -81°; O2-C3-S4-C5 -41°; O15-C16-C17-O18 67°; C16-C17-O18-H40 70°,1.65
4,C1-O2-C3-S4 160°; O2-C3-S4-C5 -42°; O15-C16-C17-O18 54°; C16-C17-O18-H40 -45°; O2 on C3 equatorial; S4 on C3 axial; F12 on C11 axial; C13 on C11 equatorial; C19 on C20 equatorial; hydrogen bond O18-H···O15 2.19 Å,1.80
5,C1-O2-C3-S4 75°; O2-C3-S4-C5 56°; O15-C16-C17-O18 72°; C16-C17-O18-H40 -172°,2.63

## CO[C@]1(S(C)(=O)=O)CCC[C@]2(F)CCO[C@@H](CO)C[C@H]21

conformer,shape,energy above the lowest (kcal/mol)
1,C1-O2-C3-S4 -79°; O2-C3-S4-C5 -40°; O15-C16-C17-O18 -54°; C16-C17-O18-H40 41°; hydrogen bond O18-H···O15 2.25 Å,0.00
2,C1-O2-C3-S4 79°; O2-C3-S4-C5 37°; O15-C16-C17-O18 -55°; C16-C17-O18-H40 43°; O2 on C3 equatorial; S4 on C3 axial; F12 on C11 axial; C13 on C11 equatorial; C19 on C20 equatorial; hydrogen bond O18-H···O15 2.25 Å,0.63
3,C1-O2-C3-S4 -79°; O2-C3-S4-C5 -39°; O15-C16-C17-O18 61°; C16-C17-O18-H40 -75°,2.31
4,C1-O2-C3-S4 -169°; O2-C3-S4-C5 -39°; O15-C16-C17-O18 -173°; C16-C17-O18-H40 -74°; O2 on C3 equatorial; S4 on C3 axial; F12 on C11 axial; C13 on C11 equatorial; C19 on C20 equatorial,3.08

## CO[C@]1(S(C)(=O)=O)CCC[C@]2(F)CCO[C@@H](CO)C[C@@H]21

conformer,shape,energy above the lowest (kcal/mol)
1,C1-O2-C3-S4 77°; O2-C3-S4-C5 28°; O15-C16-C17-O18 -57°; C16-C17-O18-H40 50°; O2 on C3 axial; S4 on C3 equatorial; F12 on C11 equatorial; C13 on C11 axial; C19 on C20 equatorial; hydrogen bond O18-H···O15 2.22 Å,0.00
2,C1-O2-C3-S4 66°; O2-C3-S4-C5 154°; O15-C16-C17-O18 58°; C16-C17-O18-H40 -52°; O2 on C3 axial; S4 on C3 equatorial; F12 on C11 equatorial; C13 on C11 axial; C19 on C20 equatorial,1.97
3,C1-O2-C3-S4 -72°; O2-C3-S4-C5 -30°; O15-C16-C17-O18 -57°; C16-C17-O18-H40 50°; O2 on C3 equatorial; S4 on C3 axial; F12 on C11 axial; C13 on C11 equatorial; C19 on C20 axial,2.97
4,C1-O2-C3-S4 -72°; O2-C3-S4-C5 -29°; O15-C16-C17-O18 -170°; C16-C17-O18-H40 167°; O2 on C3 equatorial; S4 on C3 axial; F12 on C11 axial; C13 on C11 equatorial; C19 on C20 axial,3.76
5,C1-O2-C3-S4 80°; O2-C3-S4-C5 166°; O15-C16-C17-O18 62°; C16-C17-O18-H40 -55°,4.34